# Calculated conformers of CN(C)[C@@H]1CC[C@@H](C(F)(F)F)N1C(=O)N[C@H]1CCSC1 (isolated molecules, atoms numbered as in the SMILES, hydrogens last, ±0.4 kJ/mol)

conformer,shape,relative energy (kJ/mol)
1,C1-N2-C4-C5 -72°; C6-C7-C8-F9 -66°; C7-N12-C13-O14 -1°; N12-C13-N15-C16 175°; C13-N15-C16-C17 82°; hydrogen bond N15-H···N2 2.01 Å,0.0
2,C1-N2-C4-C5 -72°; C6-C7-C8-F9 173°; C7-N12-C13-O14 0°; N12-C13-N15-C16 172°; C13-N15-C16-C17 81°; hydrogen bond N15-H···N2 2.00 Å,5.3
3,C1-N2-C4-C5 -72°; C6-C7-C8-F9 -35°; C7-N12-C13-O14 -10°; N12-C13-N15-C16 169°; C13-N15-C16-C17 170°; hydrogen bond N15-H···N2 1.92 Å,18.1
4,C1-N2-C4-C5 57°; C6-C7-C8-F9 -153°; C7-N12-C13-O14 -11°; N12-C13-N15-C16 170°; C13-N15-C16-C17 168°; hydrogen bond N15-H···N2 1.95 Å,27.4